Computed positions (bohr), relaxed molecules. Atoms in the order of the SMILES, hydrogens last

CP(C)/C=N/OC(=O)CCl

C1: at (-3.601, 0.000, -1.887)
P2: at (-2.122, -3.122, -1.798)
C3: at (-3.490, -4.410, 1.126)
C4: at (0.956, -2.283, -0.523)
N5: at (1.725, -0.004, -0.609)
O6: at (4.246, 0.121, 0.340)
C7: at (5.099, 2.523, 0.669)
O8: at (7.253, 2.828, 1.285)
C9: at (3.267, 4.676, 0.266)
Cl10: at (1.021, 4.768, 2.771)
H11: at (-5.610, -0.256, -2.260)
H12: at (-2.794, 1.102, -3.424)
H13: at (-3.344, 1.025, -0.120)
H14: at (-3.426, -3.055, 2.675)
H15: at (-2.482, -6.120, 1.669)
H16: at (-5.449, -4.922, 0.752)
H17: at (2.174, -3.766, 0.224)
H18: at (4.347, 6.413, 0.333)
H19: at (2.231, 4.485, -1.489)

Angles: C1–P2–C3 101°, C1–P2–C4 100°, C3–P2–C4 98°, P2–C4–N5 120°, C4–N5–O6 109°, N5–O6–C7 113°, O6–C7–O8 118°, O6–C7–C9 118°, O8–C7–C9 123°, C7–C9–Cl10 110°

CCc1ccc(NC(C)=O)[nH]1

C1: at (0.579, -5.886, -2.405)
C2: at (-1.965, -4.537, -2.198)
C3: at (-1.727, -1.735, -2.035)
C4: at (-2.495, 0.149, -3.647)
C5: at (-1.763, 2.515, -2.583)
C6: at (-0.569, 1.957, -0.350)
N7: at (0.518, 3.595, 1.418)
C8: at (1.683, 2.892, 3.597)
C9: at (2.719, 5.025, 5.172)
O10: at (1.891, 0.684, 4.253)
N11: at (-0.545, -0.596, -0.021)
H12: at (1.582, -5.279, -4.097)
H13: at (0.324, -7.927, -2.495)
H14: at (1.774, -5.469, -0.783)
H15: at (-3.126, -4.972, -3.843)
H16: at (-2.987, -5.250, -0.551)
H17: at (-3.482, -0.136, -5.401)
H18: at (-2.070, 4.371, -3.352)
H19: at (0.427, 5.442, 1.004)
H20: at (4.742, 4.737, 5.405)
H21: at (1.855, 4.937, 7.036)
H22: at (2.387, 6.880, 4.353)
H23: at (0.247, -1.394, 1.517)

Angles: C1–C2–C3 113°, C2–C3–C4 131°, C2–C3–N11 121°, C4–C3–N11 107°, C3–C4–C5 108°, C4–C5–C6 106°, C5–C6–N7 129°, C5–C6–N11 109°, N7–C6–N11 122°, C6–N7–C8 126°, N7–C8–C9 115°, N7–C8–O10 123°, C9–C8–O10 122°, C3–N11–C6 109°

C/N=C(/CF)S(C)(=O)=O

C1: at (-1.642, -1.779, -3.710)
N2: at (-1.363, 0.749, -2.675)
C3: at (-0.829, 1.244, -0.405)
C4: at (-0.550, 3.953, 0.417)
F5: at (1.938, 4.334, 1.174)
S6: at (-0.370, -1.015, 2.162)
C7: at (2.904, -1.617, 2.062)
O8: at (-0.934, 0.325, 4.446)
O9: at (-1.688, -3.306, 1.566)
H10: at (-0.668, -3.254, -2.668)
H11: at (-3.649, -2.231, -3.734)
H12: at (-0.990, -1.711, -5.655)
H13: at (-0.943, 5.168, -1.190)
H14: at (-1.761, 4.386, 2.017)
H15: at (3.367, -2.476, 0.253)
H16: at (3.283, -2.929, 3.601)
H17: at (3.900, 0.155, 2.338)

Angles: C1–N2–C3 125°, N2–C3–C4 120°, N2–C3–S6 127°, C4–C3–S6 113°, C3–C4–F5 108°, C3–S6–C7 103°, C3–S6–O8 106°, C3–S6–O9 109°, C7–S6–O8 109°, C7–S6–O9 109°, O8–S6–O9 120°